## Geometry and vibrations (computed, gas phase, Å, at the energy minimum)

### COCC/C(=N\O)B(O)O, C4H10BNO4

20
COCC/C(=N\O)B(O)O
O 0.006 -0.383 1.594
C 0.421 0.264 -1.286
C 0.307 1.227 -0.133
H -1.011 -0.228 3.389
C -0.809 -0.954 2.597
H -0.777 1.517 1.708
O 1.867 -1.519 -0.138
O -1.153 1.461 -2.349
O 1.793 -1.545 -2.463
H 1.296 1.386 0.300
B 1.401 -0.990 -1.289
H 1.369 -1.099 -3.200
H -1.560 1.402 -3.216
H -0.270 -1.800 3.011
H -0.068 2.183 -0.491
H -1.758 -1.297 2.178
H 1.402 -1.158 0.630
C -0.611 0.728 0.967
N -0.263 0.375 -2.367
H -1.582 0.432 0.557

Harmonic vibrations (cm^-1): 37, 63, 82, 126, 169, 184, 222, 239, 288, 331, 378, 410, 451, 483, 580, 601, 609, 704, 735, 766, 859, 930, 975, 1037, 1051, 1089, 1132, 1167, 1179, 1189, 1232, 1254, 1290, 1355, 1371, 1414, 1428, 1474, 1484, 1490, 1501, 1514, 1532, 1662, 3002, 3012, 3042, 3064, 3075, 3129, 3150, 3703, 3838, 3849
Zero-point energy: 101.4 kcal/mol
Entropy at 298.15 K (vibrations below 60 cm^-1 counted as 60): 437.8 J/(mol K)
Rotational constants (GHz): 1.535, 0.998, 0.663

### COCC/C(=N/O)OC(C)=O, C6H11NO4

22
COCC/C(=N/O)OC(C)=O
H 1.508 -2.324 1.672
N -1.250 1.656 -1.808
H 1.417 1.731 2.551
O 1.256 1.160 0.044
O -1.048 2.932 -1.278
O 0.150 -1.655 0.334
H 2.211 -1.521 0.249
C -1.163 0.756 -0.915
C 1.425 -2.197 0.596
H 0.080 0.579 2.796
O -0.966 1.054 0.417
H -2.126 -1.113 -0.660
C -1.328 -0.682 -1.267
C 0.399 1.480 2.274
H 1.547 -3.169 0.111
H -0.167 -2.474 -1.529
H -0.281 2.284 2.544
H 0.794 -0.979 -1.505
C -0.060 -1.492 -1.053
H -1.621 -0.734 -2.314
H -1.109 3.483 -2.061
C 0.332 1.226 0.803

Harmonic vibrations (cm^-1): 42, 57, 83, 98, 108, 145, 152, 214, 229, 257, 311, 344, 372, 397, 414, 499, 570, 588, 643, 705, 848, 869, 936, 984, 990, 1042, 1050, 1068, 1098, 1168, 1189, 1205, 1238, 1258, 1278, 1300, 1373, 1407, 1423, 1428, 1468, 1481, 1482, 1486, 1501, 1512, 1526, 1726, 1827, 2992, 3000, 3040, 3062, 3064, 3066, 3130, 3137, 3144, 3182, 3847
Zero-point energy: 111.6 kcal/mol
Entropy at 298.15 K (vibrations below 60 cm^-1 counted as 60): 464.6 J/(mol K)
Rotational constants (GHz): 1.497, 0.943, 0.676

### COCC/C(=N\O)OC(C)=O, C6H11NO4

22
COCC/C(=N\O)OC(C)=O
O -1.089 0.928 0.565
O 0.419 -0.910 -1.532
H 1.769 -0.439 1.452
H 1.397 -2.122 -2.898
C 1.119 -0.191 0.615
C 1.202 -1.293 -0.425
H -0.534 -2.191 3.124
O 0.178 2.528 1.516
C -1.646 3.151 0.066
O 0.003 -1.765 2.453
C -0.737 2.221 0.804
H -0.032 -2.842 -2.124
H -1.620 2.916 -0.996
H 2.246 -1.434 -0.729
N -0.858 -0.749 2.002
C -0.272 -0.031 1.133
H -0.230 -1.554 -3.332
H -1.331 4.173 0.238
C 0.392 -1.915 -2.519
H -2.667 3.008 0.413
H 0.838 -2.237 -0.008
H 1.453 0.748 0.183

Harmonic vibrations (cm^-1): 30, 58, 66, 81, 93, 109, 149, 193, 232, 291, 324, 326, 360, 396, 446, 467, 575, 601, 614, 756, 805, 857, 916, 999, 1008, 1040, 1050, 1073, 1100, 1172, 1186, 1203, 1244, 1259, 1277, 1294, 1380, 1408, 1414, 1419, 1476, 1481, 1482, 1486, 1500, 1513, 1533, 1734, 1818, 2991, 2998, 3040, 3053, 3068, 3088, 3142, 3144, 3148, 3185, 3850
Zero-point energy: 111.5 kcal/mol
Entropy at 298.15 K (vibrations below 60 cm^-1 counted as 60): 473.8 J/(mol K)
Rotational constants (GHz): 1.316, 0.764, 0.569